Molecules relaxed and distorted, calculated positions (Å). Atoms in the order of the SMILES, hydrogens last

**COC/C=C(\C(C)=O)C1CC1**

Relaxed:
atom x y z
C1 1.29 0.07 -4.05
O2 0.58 -0.48 -2.97
C3 0.88 0.21 -1.77
C4 0.10 -0.46 -0.68
C5 0.05 -0.13 0.62
C6 0.85 1.01 1.14
C7 0.79 1.30 2.62
O8 1.55 1.68 0.40
C9 -0.81 -0.88 1.58
C10 -2.16 -0.33 1.96
C11 -2.06 -1.58 1.14
H12 1.03 1.12 -4.20
H13 2.37 0.00 -3.90
H14 1.02 -0.50 -4.94
H15 1.95 0.18 -1.56
H16 0.61 1.27 -1.85
H17 -0.48 -1.31 -1.03
H18 -0.24 1.49 2.92
H19 1.41 2.17 2.83
H20 1.14 0.44 3.19
H21 -0.27 -1.36 2.39
H22 -2.48 0.56 1.46
H23 -2.48 -0.42 2.99
H24 -2.33 -1.51 0.10
H25 -2.30 -2.52 1.61

2.48 eV higher:
atom x y z
C1 1.25 0.08 -4.14
O2 0.63 -0.47 -3.00
C3 0.78 0.24 -1.76
C4 0.11 -0.48 -0.68
C5 0.05 -0.22 0.55
C6 0.89 1.02 1.13
C7 0.82 1.27 2.54
O8 1.55 1.66 0.43
C9 -0.77 -0.83 1.57
C10 -2.15 -0.37 1.98
C11 -2.03 -1.54 1.20
H12 1.04 1.07 -4.17
H13 2.36 -0.06 -3.90
H14 0.99 -0.53 -4.97
H15 2.00 0.25 -1.62
H16 0.68 1.30 -1.90
H17 -0.49 -1.29 -0.99
H18 -0.20 1.49 2.92
H19 1.39 2.17 2.82
H20 1.13 0.51 3.17
H21 -0.23 -1.33 2.39
H22 -2.51 0.63 1.47
H23 -2.43 -0.46 3.00
H24 -2.46 -1.60 0.02
H25 -2.30 -2.46 1.52

**C=C[C@H](OC/C=C\CCO)OC(F)(F)F**

10.78 eV higher:
atom x y z
C1 0.14 3.31 -0.50
C2 1.16 2.37 -0.45
C3 0.78 1.12 -0.94
O4 1.07 0.18 0.06
C5 1.06 -1.34 -0.28
C6 -0.61 -1.52 -0.35
C7 -1.52 -1.67 0.76
C8 -1.08 -1.95 2.18
C9 -1.20 -0.97 2.93
O10 0.02 0.08 3.00
O11 1.64 0.71 -1.99
C12 1.11 0.49 -3.14
F13 0.58 1.65 -3.55
F14 2.33 0.52 -4.09
F15 0.45 -0.48 -3.23
H16 0.18 4.37 -0.32
H17 -0.63 3.03 -1.07
H18 1.95 2.74 -0.03
H19 -0.07 0.94 -1.39
H20 1.33 -1.86 0.61
H21 1.20 -1.77 -1.00
H22 -1.04 -1.69 -1.44
H23 -2.51 -1.78 0.49
H24 -1.72 -2.81 2.73
H25 -0.16 -2.35 2.18
H26 -2.28 -0.26 2.79
H27 -1.08 -1.13 3.87
H28 -0.03 0.16 1.91

Relaxed:
atom x y z
C1 0.11 3.28 -0.54
C2 1.04 2.34 -0.43
C3 0.82 0.95 -0.92
O4 1.09 0.07 0.11
C5 0.78 -1.31 -0.16
C6 -0.70 -1.53 -0.30
C7 -1.52 -1.83 0.71
C8 -1.15 -2.03 2.15
C9 -1.23 -0.74 2.97
O10 -0.11 0.10 2.78
O11 1.76 0.67 -1.99
C12 1.24 0.59 -3.22
F13 0.59 1.70 -3.58
F14 2.21 0.37 -4.08
F15 0.35 -0.42 -3.34
H16 0.29 4.28 -0.17
H17 -0.84 3.08 -1.00
H18 2.00 2.52 0.03
H19 -0.19 0.82 -1.31
H20 1.18 -1.84 0.69
H21 1.31 -1.62 -1.06
H22 -1.13 -1.40 -1.29
H23 -2.57 -1.92 0.49
H24 -1.83 -2.76 2.59
H25 -0.14 -2.43 2.26
H26 -2.16 -0.21 2.73
H27 -1.24 -0.98 4.03
H28 0.05 0.25 1.84

**C/N=C\C=C/Br**

Relaxed:
atom x y z
C1 0.58 -0.17 1.94
N2 0.85 -1.07 0.83
C3 0.39 -0.78 -0.32
C4 -0.40 0.39 -0.68
C5 -0.87 0.67 -1.90
Br6 -0.61 -0.42 -3.42
H7 -0.50 -0.08 2.13
H8 0.97 0.83 1.75
H9 1.05 -0.56 2.83
H10 0.61 -1.48 -1.13
H11 -0.63 1.12 0.09
H12 -1.45 1.55 -2.12

4.86 eV higher:
atom x y z
C1 0.59 -0.31 2.03
N2 0.87 -1.01 0.91
C3 0.38 -0.70 -0.37
C4 -0.54 0.50 -0.65
C5 -1.06 0.65 -1.75
Br6 -0.50 -0.28 -3.42
H7 -0.35 -0.13 2.11
H8 0.83 0.75 1.73
H9 1.07 -0.56 2.67
H10 0.78 -1.36 -1.29
H11 -0.59 1.14 0.01
H12 -1.42 1.65 -2.13